**Calculated conformers (gas phase, atoms numbered as in the SMILES, hydrogens last, ±0.4 kJ/mol)**

O=S(=O)(Nc1ccccc1)[C@H]1CC[C@H]2CCCC[C@H]2C1:

conformer,shape,energy above the lowest (kJ/mol)
1,O1-S2-N4-C5 167°; S2-N4-C5-C6 -131°; O1-S2-C11-C12 -52°,0.00
2,O1-S2-N4-C5 -168°; S2-N4-C5-C6 129°; O1-S2-C11-C12 -75°,0.17
3,O1-S2-N4-C5 177°; S2-N4-C5-C6 52°; O1-S2-C11-C12 -178°,3.56
4,O1-S2-N4-C5 177°; S2-N4-C5-C6 -52°; O1-S2-C11-C12 180°,4.59
5,O1-S2-N4-C5 -176°; S2-N4-C5-C6 -136°; O1-S2-C11-C12 63°,5.44

O=S(=O)(Nc1ccccc1)[C@H]1CC[C@H]2CCCC[C@@H]2C1:

conformer,shape,energy above the lowest (kJ/mol)
1,O1-S2-N4-C5 61°; S2-N4-C5-C6 129°; O1-S2-C11-C12 56°; S2 on C11 axial; C15 on C14 equatorial; C18 on C19 equatorial; C13 on C14 equatorial; C20 on C19 equatorial,0.00
2,O1-S2-N4-C5 -177°; S2-N4-C5-C6 46°; O1-S2-C11-C12 65°; S2 on C11 axial; C15 on C14 equatorial; C18 on C19 equatorial; C13 on C14 equatorial; C20 on C19 equatorial,2.39
3,O1-S2-N4-C5 44°; S2-N4-C5-C6 -36°; O1-S2-C11-C12 -176°; S2 on C11 axial; C15 on C14 equatorial; C18 on C19 equatorial; C13 on C14 equatorial; C20 on C19 equatorial,4.94
4,O1-S2-N4-C5 31°; S2-N4-C5-C6 -78°; O1-S2-C11-C12 53°; S2 on C11 axial; C15 on C14 equatorial; C18 on C19 equatorial; C13 on C14 equatorial; C20 on C19 equatorial,9.59

O=S(=O)(Nc1ccccc1)[C@H]1CC[C@@H]2CCCC[C@H]2C1:

conformer,shape,energy above the lowest (kJ/mol)
1,O1-S2-N4-C5 -63°; S2-N4-C5-C6 -129°; O1-S2-C11-C12 176°; S2 on C11 equatorial; C15 on C14 equatorial; C18 on C19 equatorial; C13 on C14 equatorial; C20 on C19 equatorial,0.00
2,O1-S2-N4-C5 -53°; S2-N4-C5-C6 -129°; O1-S2-C11-C12 43°; S2 on C11 equatorial; C15 on C14 equatorial; C18 on C19 equatorial; C13 on C14 equatorial; C20 on C19 equatorial,2.92
3,O1-S2-N4-C5 179°; S2-N4-C5-C6 131°; O1-S2-C11-C12 179°; S2 on C11 equatorial; C15 on C14 equatorial; C18 on C19 equatorial; C13 on C14 equatorial; C20 on C19 equatorial,5.83
4,O1-S2-N4-C5 -9°; S2-N4-C5-C6 -32°; O1-S2-C11-C12 51°; S2 on C11 equatorial; C15 on C14 equatorial; C18 on C19 equatorial; C13 on C14 equatorial; C20 on C19 equatorial,7.99

O=S(=O)(Nc1ccccc1)[C@H]1CC[C@@H]2CCCC[C@@H]2C1:

conformer,shape,energy above the lowest (kJ/mol)
1,O1-S2-N4-C5 -165°; S2-N4-C5-C6 -49°; O1-S2-C11-C12 -71°; S2 on C11 equatorial; C15 on C14 equatorial; C18 on C19 axial; C13 on C14 axial; C20 on C19 equatorial,0.00
2,O1-S2-N4-C5 166°; S2-N4-C5-C6 -133°; O1-S2-C11-C12 -52°; S2 on C11 equatorial; C15 on C14 equatorial; C18 on C19 axial; C13 on C14 axial; C20 on C19 equatorial,1.05
3,O1-S2-N4-C5 -53°; S2-N4-C5-C6 53°; O1-S2-C11-C12 43°; S2 on C11 equatorial; C15 on C14 equatorial; C18 on C19 axial; C13 on C14 axial; C20 on C19 equatorial,4.95
4,O1-S2-N4-C5 180°; S2-N4-C5-C6 55°; O1-S2-C11-C12 55°; S2 on C11 equatorial; C15 on C14 equatorial; C18 on C19 axial; C13 on C14 axial; C20 on C19 equatorial,6.80